## Conformers, calculated (gas phase, atoms numbered as in the SMILES, hydrogens last, from a machine-learned potential, ±0.4 kJ/mol)

### O=C(O)C[C@H](Cl)CCCl

conformer: shape, relative energy (kJ/mol)
1: O1-C2-O3-H10 1°; O1-C2-C4-C5 10°; C2-C4-C5-Cl6 -169°; C4-C5-C7-C8 -179°; C5-C7-C8-Cl9 62°, 0.0
2: O1-C2-O3-H10 0°; O1-C2-C4-C5 -30°; C2-C4-C5-Cl6 -68°; C4-C5-C7-C8 -177°; C5-C7-C8-Cl9 64°, 0.4
3: O1-C2-O3-H10 0°; O1-C2-C4-C5 -120°; C2-C4-C5-Cl6 -177°; C4-C5-C7-C8 -177°; C5-C7-C8-Cl9 63°, 2.0
4: O1-C2-O3-H10 -1°; O1-C2-C4-C5 59°; C2-C4-C5-Cl6 65°; C4-C5-C7-C8 -52°; C5-C7-C8-Cl9 -56°, 2.8
5: O1-C2-O3-H10 0°; O1-C2-C4-C5 -30°; C2-C4-C5-Cl6 -69°; C4-C5-C7-C8 -178°; C5-C7-C8-Cl9 176°, 3.2

17
O=C(O)C[C@H](Cl)CCCl conformer 1, 0.0 kJ/mol
O 0.360 -1.451 -1.766
C 0.660 -0.302 -1.952
O 1.517 0.084 -2.916
C 0.135 0.883 -1.186
C -0.657 0.474 0.042
Cl -1.476 1.945 0.674
C 0.212 -0.135 1.126
C -0.544 -0.569 2.363
Cl -1.732 -1.850 1.984
H 1.786 -0.719 -3.380
H 0.967 1.534 -0.918
H -0.497 1.452 -1.869
H -1.452 -0.214 -0.231
H 0.722 -0.997 0.696
H 0.966 0.597 1.429
H -1.101 0.253 2.802
H 0.133 -0.985 3.102

17
O=C(O)C[C@H](Cl)CCCl conformer 2, 0.4 kJ/mol
O -1.198 -0.415 -2.572
C -1.164 -1.244 -1.703
O -1.517 -2.528 -1.896
C -0.775 -0.983 -0.271
C 0.218 0.153 -0.148
Cl 1.781 -0.371 -0.867
C 0.434 0.566 1.295
C 1.366 1.744 1.471
Cl 0.688 3.221 0.726
H -1.786 -2.600 -2.821
H -1.693 -0.710 0.257
H -0.391 -1.895 0.183
H -0.106 0.997 -0.752
H 0.842 -0.281 1.853
H -0.539 0.813 1.726
H 1.513 1.969 2.523
H 2.327 1.566 0.998

17
O=C(O)C[C@H](Cl)CCCl conformer 3, 2.0 kJ/mol
O 1.526 2.316 0.963
C 1.540 1.115 0.912
O 1.543 0.336 2.013
C 1.547 0.290 -0.347
C 0.327 -0.618 -0.429
Cl 0.486 -1.625 -1.908
C -0.972 0.163 -0.477
C -2.216 -0.699 -0.497
Cl -2.357 -1.666 1.001
H 1.530 0.931 2.773
H 1.575 0.969 -1.196
H 2.448 -0.322 -0.354
H 0.319 -1.318 0.401
H -1.010 0.822 0.393
H -0.975 0.794 -1.369
H -2.201 -1.402 -1.324
H -3.111 -0.087 -0.555

17
O=C(O)C[C@H](Cl)CCCl conformer 4, 2.8 kJ/mol
O 1.599 -0.087 -1.333
C 0.784 0.795 -1.426
O 0.994 1.906 -2.151
C -0.576 0.782 -0.779
C -0.521 0.652 0.739
Cl 0.257 2.119 1.425
C 0.202 -0.568 1.288
C -0.272 -1.879 0.697
Cl -2.040 -2.104 0.901
H 1.880 1.822 -2.527
H -1.117 1.686 -1.044
H -1.123 -0.074 -1.177
H -1.542 0.670 1.109
H 0.071 -0.578 2.369
H 1.268 -0.484 1.077
H 0.202 -2.717 1.197
H -0.066 -1.939 -0.366

### O=C(O)C[C@H](Cl)COc1ccccc1

1: O1-C2-O3-H15 -1°; O1-C2-C4-C5 -28°; C2-C4-C5-Cl6 -71°; C4-C5-C7-O8 -62°; C5-C7-O8-C9 -180°, 0.0
2: O1-C2-O3-H15 0°; O1-C2-C4-C5 10°; C2-C4-C5-Cl6 -172°; C4-C5-C7-O8 51°; C5-C7-O8-C9 -179°, 0.9
3: O1-C2-O3-H15 0°; O1-C2-C4-C5 5°; C2-C4-C5-Cl6 -166°; C4-C5-C7-O8 -179°; C5-C7-O8-C9 76°, 3.2
4: O1-C2-O3-H15 4°; O1-C2-C4-C5 -134°; C2-C4-C5-Cl6 -171°; C4-C5-C7-O8 -58°; C5-C7-O8-C9 -82°, 3.9
5: O1-C2-O3-H15 2°; O1-C2-C4-C5 -131°; C2-C4-C5-Cl6 -170°; C4-C5-C7-O8 -60°; C5-C7-O8-C9 174°, 4.6

### O=C(O)C[C@H](Cl)Cc1ccccc1

1: O1-C2-O3-H14 1°; O1-C2-C4-C5 6°; C2-C4-C5-Cl6 -172°; C4-C5-C7-C8 46°; C5-C7-C8-C9 82°, 0.0
2: O1-C2-O3-H14 1°; O1-C2-C4-C5 10°; C2-C4-C5-Cl6 -167°; C4-C5-C7-C8 -171°; C5-C7-C8-C9 79°, 0.7
3: O1-C2-O3-H14 -1°; O1-C2-C4-C5 56°; C2-C4-C5-Cl6 59°; C4-C5-C7-C8 -61°; C5-C7-C8-C9 99°, 1.4
4: O1-C2-O3-H14 0°; O1-C2-C4-C5 -32°; C2-C4-C5-Cl6 -70°; C4-C5-C7-C8 52°; C5-C7-C8-C9 -94°, 4.2
5: O1-C2-O3-H14 0°; O1-C2-C4-C5 -33°; C2-C4-C5-Cl6 -68°; C4-C5-C7-C8 -175°; C5-C7-C8-C9 77°, 4.2